Calculated positions (bohr), a relaxed molecule. Atoms in the order of the SMILES, hydrogens last

atom x y z
O1 -2.196 -0.325 -2.708
C2 -0.338 -2.212 -2.657
O3 0.403 -2.811 -0.187
Si4 1.877 -0.728 1.624
Si5 -0.356 3.050 2.044
H6 -3.713 -1.013 -1.988
H7 -1.016 -3.958 -3.510
H8 1.241 -1.460 -3.746
H9 4.405 -0.189 0.542
H10 2.189 -2.006 4.076
H11 -3.050 2.546 2.584
H12 -0.149 4.605 -0.262
H13 0.706 4.503 4.186

SMILES: OCO[SiH2][SiH3]